# Bond lengths and angles, calculated (isolated molecules, atoms numbered as in the SMILES, hydrogens last)

## NC(=O)Cc1cccc(N)c1

bond    length (Å)
N1-C2   1.356
C2=O3   1.216
C2-C4   1.526
C4-C5   1.502
C5:C6   1.394
C6:C7   1.392
C7:C8   1.387
C8:C9   1.397
C9-N10  1.394
C9:C11  1.395
C11:C5  1.393

angle       value (degrees)
N1-C2-O3    122.8
N1-C2-C4    116.1
O3-C2-C4    121.0
C2-C4-C5    115.9
C4-C5-C6    120.8
C4-C5-C11   119.8
C6-C5-C11   119.3
C5-C6-C7    119.8
C6-C7-C8    120.7
C7-C8-C9    120.1
C8-C9-N10   120.5
C8-C9-C11   118.9
N10-C9-C11  120.5
C9-C11-C5   121.2

## NC(=O)c1cccc(CC(F)(F)F)c1

bond     length (Å)
N1-C2    1.366
C2=O3    1.216
C2-C4    1.497
C4:C5    1.393
C5:C6    1.387
C6:C7    1.391
C7:C8    1.392
C8-C9    1.504
C9-C10   1.509
C10-F11  1.340
C10-F12  1.338
C10-F13  1.336
C8:C14   1.393
C14:C4   1.393

angle       value (degrees)
N1-C2-O3    122.2
N1-C2-C4    115.9
O3-C2-C4    121.8
C2-C4-C5    117.6
C2-C4-C14   122.6
C5-C4-C14   119.7
C4-C5-C6    119.9
C5-C6-C7    120.1
C6-C7-C8    120.5
C7-C8-C9    120.6
C7-C8-C14   119.1
C9-C8-C14   120.3
C8-C9-C10   112.6
C9-C10-F11  111.9

## NC(=O)c1cccc(COC(F)(F)F)c1

bond     length (Å)
N1-C2    1.365
C2=O3    1.216
C2-C4    1.497
C4:C5    1.396
C5:C6    1.386
C6:C7    1.393
C7:C8    1.389
C8-C9    1.496
C9-O10   1.445
O10-C11  1.338
C11-F12  1.340
C11-F13  1.338
C11-F14  1.320
C8:C15   1.394
C15:C4   1.391

angle       value (degrees)
N1-C2-O3    122.3
N1-C2-C4    115.9
O3-C2-C4    121.7
C2-C4-C5    117.6
C2-C4-C15   122.7
C5-C4-C15   119.7
C4-C5-C6    120.0
C5-C6-C7    120.0
C6-C7-C8    120.3
C7-C8-C9    120.7
C7-C8-C15   119.5
C9-C8-C15   119.8
C8-C9-O10   107.4
C9-O10-C11  114.8

## NCCc1cccc(-c2ccc(F)cc2)c1

bond     length (Å)
N1-C2    1.460
C2-C3    1.526
C3-C4    1.504
C4:C5    1.394
C5:C6    1.391
C6:C7    1.388
C7:C8    1.398
C8-C9    1.479
C9:C10   1.397
C10:C11  1.389
C11:C12  1.382
C12-F13  1.343
C12:C14  1.383
C14:C15  1.389
C8:C16   1.396
C16:C4   1.395
C15:C9   1.397

angle       value (degrees)
N1-C2-C3    110.1
C2-C3-C4    111.9
C3-C4-C5    120.9
C3-C4-C16   120.4
C5-C4-C16   118.7
C4-C5-C6    120.4
C5-C6-C7    120.3
C6-C7-C8    120.3
C7-C8-C9    120.7
C7-C8-C16   118.6
C9-C8-C16   120.6
C8-C9-C10   120.7
C8-C9-C15   120.9
C10-C9-C15  118.4

## NCCc1cccc(C2CCC2)c1

bond     length (Å)
N1-C2    1.460
C2-C3    1.526
C3-C4    1.505
C4:C5    1.395
C5:C6    1.390
C6:C7    1.390
C7:C8    1.395
C8-C9    1.497
C9-C10   1.550
C10-C11  1.544
C11-C12  1.543
C8:C13   1.395
C13:C4   1.394
C12-C9   1.551

angle       value (degrees)
N1-C2-C3    110.1
C2-C3-C4    111.8
C3-C4-C5    121.1
C3-C4-C13   120.2
C5-C4-C13   118.7
C4-C5-C6    120.3
C5-C6-C7    120.2
C6-C7-C8    120.7
C7-C8-C9    120.7
C7-C8-C13   118.3
C9-C8-C13   121.0
C8-C9-C10   120.2
C8-C9-C12   119.9
C10-C9-C12  87.5

## NCc1cccc(CC2CCC2)c1

bond     length (Å)
N1-C2    1.466
C2-C3    1.508
C3:C4    1.393
C4:C5    1.391
C5:C6    1.389
C6:C7    1.396
C7-C8    1.503
C8-C9    1.519
C9-C10   1.546
C10-C11  1.545
C11-C12  1.544
C7:C13   1.393
C13:C3   1.395
C12-C9   1.545

angle       value (degrees)
N1-C2-C3    114.7
C2-C3-C4    120.8
C2-C3-C13   120.4
C4-C3-C13   118.8
C3-C4-C5    120.3
C4-C5-C6    120.1
C5-C6-C7    120.6
C6-C7-C8    120.5
C6-C7-C13   118.5
C8-C7-C13   121.0
C7-C8-C9    111.8
C8-C9-C10   118.8
C8-C9-C12   118.9
C10-C9-C12  88.1